**Isomers of C13H18N2O2 (computed, gas phase, 298.15 K, ±1.1 kJ/mol)**

isomer,relative enthalpy (kJ/mol)
CC(C)(C)/C=N/OC(=O)Cc1ccc(N)cc1,0.0
CC(C)(C)/C=N\OC(=O)Cc1ccc(N)cc1,9.9